## Computed bonds broken and formed (isolated molecules, 298.15 K, bond dissociation enthalpies in kcal/mol, machine-learned potential, ±0.5 kcal/mol)

NC(=O)c1cc(O)no1 + methane, C -> CNC(=O)c1cc(O)no1 + hydrogen, [H][H]; broken N-H in NC(=O)c1cc(O)no1 115.4, C-H in methane, C 104.7; formed N-C in CNC(=O)c1cc(O)no1 98.4, H-H in hydrogen, [H][H] 104.1; ΔH 220.1 - 202.5 = 17.6 kcal/mol

Cc1ccc(O)cc1 + methane, C -> Cc1ccc(O)c(C)c1 + hydrogen, [H][H]; broken C-H in Cc1ccc(O)cc1 113.0, C-H in methane, C 104.7; formed C-C in Cc1ccc(O)c(C)c1 104.1, H-H in hydrogen, [H][H] 104.1; ΔH 217.7 - 208.2 = 9.5 kcal/mol

COCC(Cl)CO + chloromethane, CCl -> COCC(C)Cl + OCCl; broken C-C in COCC(Cl)CO 87.5, C-Cl in chloromethane, CCl 83.6; formed C-C in COCC(C)Cl 90.2, C-Cl in OCCl 83.2; ΔH 171.1 - 173.4 = -2.3 kcal/mol

C=CC=CC(=C)CO + water, O -> hydrogen peroxide, OO + C=CC=CC(=C)C; broken O-C in C=CC=CC(=C)CO 82.1, O-H in water, O 118.6; formed O-O in hydrogen peroxide, OO 50.1, C-H in C=CC=CC(=C)C 90.9; ΔH 200.7 - 141.0 = 59.7 kcal/mol

NCNC(=O)C(N)CF + chloromethane, CCl -> fluoromethane, CF + NCNC(=O)C(N)CCl; broken F-C in NCNC(=O)C(N)CF 113.5, C-Cl in chloromethane, CCl 83.6; formed F-C in fluoromethane, CF 110.3, C-Cl in NCNC(=O)C(N)CCl 85.7; ΔH 197.1 - 196.0 = 1.1 kcal/mol